Calculated reaction thermochemistry (isolated molecules, 298.15 K, ±0.7 kcal/mol)

reaction: type; heat of reaction (kcal/mol); Gibbs energy of reaction (kcal/mol)
OCc1cscc1O + ClCl (chlorine) ⇌ Oc1cscc1C(O)Cl + Cl (hydrogen chloride): chlorination of a saturated carbon; -31.5; -31.1
OCc1cscc1O + ClCl (chlorine) ⇌ OCc1c(O)csc1Cl + Cl (hydrogen chloride): chlorination of the aromatic ring; -25.8; -25.4
C[Si](C)(C)CC(=O)OP(=O)(O)O + O (water) ⇌ C[Si](C)(C)CC(=O)O + O=P(O)(O)O (phosphoric acid): hydrolysis of the phosphate; -1.6; -4.0
C[Si](C)(C)CC(=O)OP(=O)(O)O + ClCl (chlorine) ⇌ C[Si](C)(CCl)CC(=O)OP(=O)(O)O + Cl (hydrogen chloride): chlorination of a saturated carbon; -26.0; -25.1
Nc1cc2cccc(Br)c2[nH]1 + ClCl (chlorine) ⇌ Nc1cc2ccc(Cl)c(Br)c2[nH]1 + Cl (hydrogen chloride): chlorination of the aromatic ring; -27.6; -27.0
Nc1cc2cccc(Br)c2[nH]1 + O[N+](=O)[O-] (nitric acid) ⇌ Nc1[nH]c2c(Br)cccc2c1[N+](=O)[O-] + O (water): nitration of the aromatic ring with nitric acid; -36.8; -34.9
c1noc2c1CCNC2 + ClCl (chlorine) ⇌ ClC1Cc2cnoc2CN1 + Cl (hydrogen chloride): chlorination of a saturated carbon; -34.9; -34.2
c1noc2c1CCNC2 + ClCl (chlorine) ⇌ Clc1noc2c1CCNC2 + Cl (hydrogen chloride): chlorination of the aromatic ring; -27.4; -27.0
CC(C)CC(N)CS + ClCl (chlorine) ⇌ CC(C)C(Cl)C(N)CS + Cl (hydrogen chloride): chlorination of a saturated carbon; -31.2; -30.0
CC(C)CC(N)CS + C (methane) ⇌ CC(C)CCN + CCS: exchange of groups with methane; 7.0; 4.4
CCCC(=O)c1cccc(F)c1 + [H][H] (hydrogen) ⇌ CCCC(O)c1cccc(F)c1: hydrogenation of the C=O bond; -12.8; -4.2
CCCC(=O)c1cccc(F)c1 + C#N (hydrogen cyanide) ⇌ CCCC(O)(C#N)c1cccc(F)c1: addition of hydrogen cyanide to the carbonyl group; -8.7; 2.6
C=CC(C=C)OC=Cc1cccs1 + [H][H] (hydrogen) ⇌ C=CC(C=C)OCCc1cccs1: hydrogenation of the C=C bond; -23.3; -14.3
C=CC(C=C)OC=Cc1cccs1 + Br (hydrogen bromide) ⇌ C=CC(OC=Cc1cccs1)C(C)Br: addition of hydrogen bromide to the C=C bond; -17.9; -6.8
CSC1CN(C)CCO1 + OO (hydrogen peroxide) ⇌ CN1CCOC(S(C)=O)C1 + O (water): oxidation of the sulfur atom with hydrogen peroxide; -47.5; -45.8
CSC1CN(C)CCO1 + ClCl (chlorine) ⇌ CSC1OCCN(C)C1Cl + Cl (hydrogen chloride): chlorination of a saturated carbon; -34.5; -34.1